**Geometry and vibrations, computed (isolated molecules, Å, at the energy minimum)**

CP(C)[C@]12CC[C@H]1OC[C@@H]([N+](=O)[O-])[C@@H]([Si](C)(C)CB(O)O)N2, C12H26BN2O5PSi

48
CP(C)[C@]12CC[C@H]1OC[C@@H]([N+](=O)[O-])[C@@H]([Si](C)(C)CB(O)O)N2
C -1.947 -2.574 0.652
H -0.947 1.880 2.735
C -1.529 -1.229 0.000
O 1.587 1.457 3.181
P -2.164 -1.179 -1.757
H -0.128 0.876 -0.780
C -2.228 0.620 -2.162
O 2.810 3.326 1.043
H -1.126 -3.003 1.226
O 1.595 -0.530 2.328
C -3.977 -1.403 -1.505
H -4.423 -0.663 -0.840
H -2.332 -3.340 -0.020
H -1.259 0.980 -2.504
C -1.021 1.299 1.816
H 4.103 1.455 -1.359
O 4.284 1.451 1.383
C -2.970 -1.827 1.537
H -2.884 -1.994 2.607
C 0.373 1.150 1.213
H -1.635 1.855 1.100
N -0.093 -1.046 0.006
H 1.222 0.687 -3.193
B 3.457 2.202 0.593
N 1.264 0.643 2.323
C 0.464 0.306 -0.057
H 0.317 -1.526 0.795
C 1.680 -0.192 -2.734
O -1.623 0.072 2.145
C 3.144 -1.298 -0.293
H 3.999 -1.471 -0.949
H -2.929 0.739 -2.989
H 2.914 3.493 1.982
H 0.973 -1.021 -2.798
H -3.088 0.269 0.724
H -4.194 -2.402 -1.130
H -4.004 -1.964 1.230
H 3.522 -1.100 0.708
C -2.383 -0.484 1.092
H 2.675 2.493 -1.441
H -4.447 -1.311 -2.484
Si 2.148 0.127 -0.956
H 0.755 2.153 1.022
H 2.561 -0.450 -3.325
C 3.164 1.711 -0.857
H 4.349 1.737 2.295
H 2.547 -2.210 -0.272
H -2.576 1.237 -1.330

Harmonic vibrations (cm^-1): 32, 44, 49, 65, 74, 86, 90, 100, 103, 117, 148, 160, 163, 167, 180, 188, 206, 215, 218, 230, 241, 248, 256, 268, 288, 298, 309, 324, 344, 353, 375, 408, 436, 448, 454, 478, 511, 544, 561, 606, 647, 669, 681, 692, 699, 706, 714, 717, 722, 734, 743, 784, 804, 820, 827, 831, 846, 863, 867, 872, 875, 885, 900, 947, 956, 961, 973, 980, 987, 1025, 1045, 1047, 1048, 1076, 1090, 1094, 1148, 1157, 1185, 1203, 1217, 1234, 1259, 1280, 1285, 1286, 1292, 1303, 1312, 1319, 1328, 1332, 1352, 1365, 1384, 1391, 1402, 1423, 1435, 1458, 1463, 1465, 1468, 1470, 1474, 1475, 1485, 1488, 1494, 1496, 1516, 1601, 3010, 3013, 3020, 3021, 3028, 3031, 3032, 3055, 3059, 3086, 3094, 3095, 3101, 3102, 3103, 3110, 3110, 3111, 3112, 3129, 3130, 3141, 3147, 3548, 3852, 3863
Zero-point energy: 10.716 eV
Entropy at 298.15 K (vibrations below 60 cm^-1 counted as 60): 708.6 J/(mol K)
Rotational constants (GHz): 0.405, 0.186, 0.157

CP(C)[C@]12CCC[C@H](OC(F)(F)F)[C@H]1NSC2, C10H17F3NOPS

34
CP(C)[C@]12CCC[C@H](OC(F)(F)F)[C@H]1NSC2
H -2.070 -0.112 2.420
H 1.310 0.844 -1.785
C 0.444 1.233 -1.246
C 0.674 0.041 1.441
C -2.527 -0.708 1.631
H 2.130 -1.369 -0.170
C -0.469 0.072 -0.876
H -1.465 -3.325 2.757
F 1.428 3.149 -2.997
F -0.516 3.256 -3.928
H 1.200 -0.618 2.133
H -3.330 -1.299 2.071
C 1.609 1.138 0.943
H -1.443 0.502 -0.632
O -0.323 2.079 -2.133
P -1.366 -1.887 0.831
H 1.058 -2.745 0.110
H 1.517 2.862 -0.376
H 0.171 -3.290 2.115
C 0.883 2.041 -0.044
C 0.069 -0.791 0.304
H 1.971 1.722 1.790
H -0.127 0.520 2.010
H -0.001 2.478 0.429
C 1.117 -1.744 -0.316
F 0.648 1.447 -4.036
C 0.298 2.464 -3.250
H -2.980 -0.046 0.894
S 0.772 -1.789 -2.111
C -0.693 -2.671 2.351
N -0.635 -0.804 -2.033
H 2.490 0.705 0.462
H -1.430 -1.412 -1.869
H -0.417 -1.943 3.113

Harmonic vibrations (cm^-1): 35, 40, 45, 58, 91, 130, 162, 178, 186, 196, 221, 232, 250, 273, 287, 303, 314, 350, 378, 426, 443, 462, 496, 511, 522, 625, 631, 640, 682, 687, 702, 726, 734, 765, 826, 837, 850, 869, 891, 901, 910, 924, 929, 961, 969, 979, 1029, 1055, 1080, 1096, 1131, 1151, 1157, 1179, 1181, 1201, 1242, 1249, 1266, 1290, 1303, 1321, 1324, 1330, 1333, 1354, 1374, 1385, 1388, 1417, 1451, 1465, 1471, 1479, 1482, 1491, 1492, 1505, 1512, 3030, 3031, 3033, 3036, 3038, 3053, 3055, 3073, 3081, 3088, 3102, 3108, 3116, 3119, 3129, 3129, 3491
Zero-point energy: 7.410 eV
Entropy at 298.15 K (vibrations below 60 cm^-1 counted as 60): 558.9 J/(mol K)
Rotational constants (GHz): 0.705, 0.242, 0.226

CP(C)[C@]12CCC[C@H](OC(F)(F)F)[C@@H]1NSC2, C10H17F3NOPS

34
CP(C)[C@]12CCC[C@H](OC(F)(F)F)[C@@H]1NSC2
H -2.478 1.175 -0.294
H -0.326 3.120 0.003
C -0.435 -0.702 -2.405
H 1.721 -0.725 -2.202
N 2.115 0.878 -0.067
H -1.426 1.800 -1.551
H -2.653 1.101 1.973
C -0.339 0.949 0.097
C 0.729 -0.409 2.521
C 0.887 0.648 -0.807
C -1.693 -0.346 -1.613
H -1.303 1.457 3.070
H -0.531 -1.688 -2.858
O 0.878 -1.742 -0.610
P -0.749 -0.341 1.429
C 0.022 2.329 0.668
S 1.865 2.400 0.709
H -1.913 -1.150 -0.911
F 1.544 -3.698 0.001
H -0.298 0.014 -3.220
C -1.827 0.666 2.534
H -2.537 -0.281 -2.300
C 0.838 -0.654 -1.568
H 1.178 0.566 2.714
H -2.255 -0.016 3.269
F 1.359 -3.312 -2.114
F 2.961 -2.422 -1.000
H 0.860 1.424 -1.584
H -0.376 2.512 1.660
H 1.473 -1.093 2.114
H 0.393 -0.830 3.470
C -1.558 0.973 -0.845
H 2.209 0.166 0.649
C 1.669 -2.769 -0.930

Harmonic vibrations (cm^-1): 26, 45, 50, 67, 111, 131, 163, 187, 190, 209, 236, 249, 267, 285, 297, 304, 327, 351, 390, 414, 439, 454, 508, 538, 578, 603, 608, 637, 653, 691, 707, 722, 738, 760, 810, 829, 851, 868, 875, 890, 910, 916, 937, 961, 963, 998, 1036, 1072, 1081, 1096, 1114, 1127, 1162, 1170, 1188, 1224, 1242, 1262, 1269, 1280, 1309, 1316, 1321, 1329, 1340, 1365, 1376, 1386, 1397, 1437, 1440, 1466, 1473, 1480, 1486, 1491, 1493, 1502, 1506, 2993, 3008, 3023, 3029, 3036, 3053, 3054, 3073, 3090, 3100, 3109, 3109, 3111, 3121, 3124, 3141, 3506
Zero-point energy: 7.418 eV
Entropy at 298.15 K (vibrations below 60 cm^-1 counted as 60): 551.7 J/(mol K)
Rotational constants (GHz): 0.555, 0.299, 0.288